## Bonds broken and formed, computed (isolated molecules, 298.15 K, bond dissociation enthalpies in kcal/mol, ±0.4 kcal/mol)

CC(O)Br + hydrogen bromide, Br -> CC(Br)Br + water, O; broken C-O in CC(O)Br 96.7, Br-H in hydrogen bromide, Br 87.2; formed C-Br in CC(Br)Br 65.8, O-H in water, O 118.6; ΔH 183.9 - 184.4 = -0.5 kcal/mol